**Electron affinities of radicals (calculated, gas phase, 298.15 K, from a machine-learned potential, ±2 kJ/mol)**

radical: anion | electron affinity (kJ/mol)
CC(C)(C)c1ccnc(C([O])=O)n1: CC(C)(C)c1ccnc(C(=O)[O-])n1 | 331.8